**Electron affinities of radicals (calculated, gas phase, 298.15 K, ±0.5 kcal/mol)**

| radical | anion | electron affinity (kcal/mol) |
| --- | --- | --- |
| NC(=O)[C]1C2C=CC12 | NC(=O)[C-]1C2C=CC12 | 36.9 |
| [NH]C(=O)C1C2C=CC21 | [NH-]C(=O)C1C2C=CC21 | 69.0 |